## Computed conformers (gas phase, atoms numbered as in the SMILES, hydrogens last, machine-learned potential, ±0.4 kJ/mol)

### CC#C[C@@H](CC=O)CC(N)=O

conformer: shape | ΔE (kJ/mol)
- 1: C3-C4-C5-C6 61°; C4-C5-C6-O7 90°; C3-C4-C8-C9 175°; C4-C8-C9-N10 106°; C8-C9-N10-H21 -172°; hydrogen bond N10-H···O7 2.21 Å | 0.0
- 2: C3-C4-C5-C6 -169°; C4-C5-C6-O7 11°; C3-C4-C8-C9 -68°; C4-C8-C9-N10 93°; C8-C9-N10-H21 -169° | 2.9
- 3: C3-C4-C5-C6 65°; C4-C5-C6-O7 8°; C3-C4-C8-C9 176°; C4-C8-C9-N10 154°; C8-C9-N10-H21 179° | 6.3
- 4: C3-C4-C5-C6 -178°; C4-C5-C6-O7 -109°; C3-C4-C8-C9 163°; C4-C8-C9-N10 153°; C8-C9-N10-H21 -173° | 6.6
- 5: C3-C4-C5-C6 -59°; C4-C5-C6-O7 138°; C3-C4-C8-C9 171°; C4-C8-C9-N10 157°; C8-C9-N10-H21 4° | 7.0

### CC#C[C@@H](CC=O)CCC(=O)O

- 1: C3-C4-C5-C6 -164°; C4-C5-C6-O7 7°; C3-C4-C8-C9 63°; C4-C8-C9-C10 -177°; C8-C9-C10-O11 8° | 0.0
- 2: C3-C4-C5-C6 -58°; C4-C5-C6-O7 138°; C3-C4-C8-C9 60°; C4-C8-C9-C10 70°; C8-C9-C10-O11 5° | 0.4
- 3: C3-C4-C5-C6 -71°; C4-C5-C6-O7 -11°; C3-C4-C8-C9 59°; C4-C8-C9-C10 180°; C8-C9-C10-O11 3° | 3.0
- 4: C3-C4-C5-C6 -165°; C4-C5-C6-O7 6°; C3-C4-C8-C9 60°; C4-C8-C9-C10 179°; C8-C9-C10-O11 -133° | 4.6
- 5: C3-C4-C5-C6 -71°; C4-C5-C6-O7 -11°; C3-C4-C8-C9 -61°; C4-C8-C9-C10 -85°; C8-C9-C10-O11 -16° | 5.3